Tautomeric equilibria, computed (gas phase, 298.15 K, ±1.5 to 4 kJ/mol)

tautomer A,tautomer B,ΔH (A to B) (kJ/mol),ΔG (A to B) (kJ/mol)
C=C(O)N(C)c1cc(C=C(O)c2[nH]nnc2C(C)C)n[nH]1,CC(=O)N(C)c1cc(CC(=O)c2n[nH]nc2C(C)C)n[nH]1,-115,-118
CC(=O)N(C)c1cc(CC(=O)c2nn[nH]c2C(C)C)[nH]n1,CC(=O)N(C)c1cc(CC(=O)c2n[nH]nc2C(C)C)n[nH]1,-6,-4
CC(=O)N(C)c1cc(CC(=O)c2[nH]nnc2C(C)C)n[nH]1,CC(=O)N(C)c1cc(CC(=O)c2n[nH]nc2C(C)C)n[nH]1,-14,-13
C=C(O)N(C)c1cc(CC(=O)c2nn[nH]c2C(C)C)n[nH]1,CC(=O)N(C)c1cc(CC(=O)c2n[nH]nc2C(C)C)n[nH]1,-113,-114
C=CC1CC(CO)=C(O)O1,C=CC1CC(CO)C(=O)O1,-106,-100
CC(O)=CN[N+](=O)[O-],CC(=O)CN[N+](=O)[O-],-35,-37
C=C(O)CN[N+](=O)[O-],CC(=O)CN[N+](=O)[O-],-49,-51
CN(C)c1cccc(C=CC=C(O)O)c1,CN(C)c1cccc(C=CCC(=O)O)c1,-83,-82
N=C(O)c1ccc(C=O)cn1,NC(=O)c1ccc(C=O)cn1,-49,-51
C=COC(O)=CCF,C=COC(=O)CCF,-102,-102
C#CC(N)C(O)=NCCN,C#CC(N)C(=O)NCCN,-57,-58
C#CC(=N)C(O)NCCN,C#CC(N)C(=O)NCCN,-84,-85
C#CC(N)=C(O)NCCN,C#CC(N)C(=O)NCCN,-61,-62
OC(=S)COC(F)(F)F,O=C(S)COC(F)(F)F,-21,-23
OC(S)=COC(F)(F)F,O=C(S)COC(F)(F)F,-65,-64